## Bond strengths (calculated, gas phase, 298.15 K, some bonds left out, from a machine-learned potential, ±2 kJ/mol)

### CCC(=C=O)C(N)=O

bond: radicals formed; bond dissociation enthalpy (kJ/mol)
C-C: [CH3] + [CH2]C(=C=O)C(N)=O; 338.7
C-H: C[CH]C(=C=O)C(N)=O + [H]; 379.4
C-C: CC[C]=C=O + N[C]=O; 381.3
C-C: [CH2]C + NC(=O)[C]=C=O; 394.7
C-N: CCC([C]=O)=C=O + [NH2]; 400.1
C-H: [CH2]CC(=C=O)C(N)=O + [H]; 427.6
N-H: CCC(=C=O)C([NH])=O + [H]; 451.4

### CC(=O)Nc1ccc2ccc(C=O)cc2n1

C-N: C[C]=O + [NH]c1ccc2ccc(C=O)cc2n1; 367.4
C-C: [CH3] + O=[C]Nc1ccc2ccc(C=O)cc2n1; 372.1
C-H: CC(=O)Nc1ccc2ccc([C]=O)cc2n1 + [H]; 382.3
C-H: [CH2]C(=O)Nc1ccc2ccc(C=O)cc2n1 + [H]; 410.0
C-C: CC(=O)Nc1ccc2cc[c]cc2n1 + [CH]=O; 415.6
N-H: CC(=O)[N]c1ccc2ccc(C=O)cc2n1 + [H]; 440.2
C-N: CC([NH])=O + O=Cc1ccc2cc[c]nc2c1; 463.0
C-H: CC(=O)Nc1ccc2[c]cc(C=O)cc2n1 + [H]; 472.8
C-H: CC(=O)Nc1c[c]c2ccc(C=O)cc2n1 + [H]; 472.9
C-H: CC(=O)Nc1[c]cc2ccc(C=O)cc2n1 + [H]; 476.8
C-H: CC(=O)Nc1ccc2c[c]c(C=O)cc2n1 + [H]; 481.0
C-H: CC(=O)Nc1ccc2ccc(C=O)[c]c2n1 + [H]; 483.2

### COC1CN(Cl)CCO1

Cl-N: COC1C[N]CCO1 + [Cl]; 242.2
C-O: [CH3] + [O]C1CN(Cl)CCO1; 346.2
C-O: C[O] + ClN1C[CH]OCC1; 375.8
C-H: CO[C]1CN(Cl)CCO1 + [H]; 399.7
C-H: [CH2]OC1CN(Cl)CCO1 + [H]; 406.2
C-H: COC1CN(Cl)C[CH]O1 + [H]; 407.2

### C1CC2CCC2CO1

C-H: [CH]1OCCC2CCC12 + [H]; 394.0
C-H: [CH]1CC2CCC2CO1 + [H]; 398.4
C-H: [CH]1COCC2CCC12 + [H]; 410.6
C-H: C1C[C]2CCC2CO1 + [H]; 413.2
C-H: C1CC2CC[C]2CO1 + [H]; 418.4
C-H: [CH]1CC2CCOCC12 + [H]; 423.8
C-H: [CH]1CC2COCCC12 + [H]; 424.7

### CC(C)c1n[nH]c(S)n1

C-C: [CH3] + C[CH]c1n[nH]c(S)n1; 331.9
S-H: CC(C)c1n[nH]c([S])n1 + [H]; 335.3
C-H: C[C](C)c1n[nH]c(S)n1 + [H]; 364.9
C-S: CC(C)c1n[c][nH]n1 + [SH]; 387.4
N-H: CC(C)C1=N[N]C(S)=N1 + [H]; 404.0
C-H: [CH2]C(C)c1n[nH]c(S)n1 + [H]; 429.6
C-C: C[CH]C + Sc1n[c]n[nH]1; 462.2

### CCOc1cccc2c1NCCC1(N(C)C)CSCCC21

C-O: [CH2]C + CN(C)C12CCNc3c([O])cccc3C1CCSC2; 220.5
C-N: CCOc1cccc2c1NCC[C]1CSCCC12 + C[N]C; 292.9
C-N: CCOc1cccc2c1NCCC1([N]C)CSCCC21 + [CH3]; 297.0
C-C: [CH3] + [CH2]Oc1cccc2c1NCCC1(N(C)C)CSCCC21; 351.9
C-H: [CH2]N(C)C12CCNc3c(OCC)cccc3C1CCSC2 + [H]; 360.8
C-H: CCOc1cccc2c1N[CH]CC1(N(C)C)CSCCC21 + [H]; 366.8
C-H: CCOc1cccc2c1NCCC1(N(C)C)CSCC[C]21 + [H]; 369.3
C-H: CCOc1cccc2c1NCCC1(N(C)C)[CH]SCCC21 + [H]; 379.4
C-H: CCOc1cccc2c1NCCC1(N(C)C)CS[CH]CC21 + [H]; 380.3
N-H: CCOc1cccc2c1[N]CCC1(N(C)C)CSCCC21 + [H]; 383.3
C-H: C[CH]Oc1cccc2c1NCCC1(N(C)C)CSCCC21 + [H]; 402.5
C-H: CCOc1cccc2c1NCCC1(N(C)C)CSC[CH]C21 + [H]; 403.6
C-O: CC[O] + CN(C)C12CCNc3[c]cccc3C1CCSC2; 409.0
C-H: CCOc1cccc2c1NC[CH]C1(N(C)C)CSCCC21 + [H]; 411.0
C-H: [CH2]COc1cccc2c1NCCC1(N(C)C)CSCCC21 + [H]; 430.2
C-H: CCOc1c[c]cc2c1NCCC1(N(C)C)CSCCC21 + [H]; 453.5
C-H: CCOc1cc[c]c2c1NCCC1(N(C)C)CSCCC21 + [H]; 466.4
C-H: CCOc1[c]ccc2c1NCCC1(N(C)C)CSCCC21 + [H]; 470.2

### CC(C)(C)CC=NCC=O

C-N: CC(C)(C)CC=[N] + [CH2]C=O; 279.0
C-C: [CH2]N=CCC(C)(C)C + [CH]=O; 295.8
C-C: C[C](C)C + [CH2]C=NCC=O; 316.3
C-H: CC(C)(C)CC=N[CH]C=O + [H]; 335.4
C-C: [CH3] + C[C](C)CC=NCC=O; 365.3
C-H: CC(C)(C)CC=NC[C]=O + [H]; 374.1
C-H: CC(C)(C)[CH]C=NCC=O + [H]; 382.4
C-C: [CH2]C(C)(C)C + [CH]=NCC=O; 382.6
C-H: CC(C)(C)C[C]=NCC=O + [H]; 404.7
C-H: [CH2]C(C)(C)CC=NCC=O + [H]; 426.3

### COC(=O)n1nnnc1OCCl

C-O: COC(=O)n1nnnc1[O] + [CH2]Cl; 288.0
C-Cl: [CH2]Oc1nnnn1C(=O)OC + [Cl]; 345.5
C-N: CO[C]=O + ClCOC1=NN=N[N]1; 375.4
C-O: [CH3] + [O]C(=O)n1nnnc1OCCl; 382.2
C-H: COC(=O)n1nnnc1O[CH]Cl + [H]; 415.9
C-H: [CH2]OC(=O)n1nnnc1OCCl + [H]; 422.0
C-O: C[O] + O=[C]n1nnnc1OCCl; 426.3
C-O: COC(=O)n1[c]nnn1 + [O]CCl; 448.3